**Vibrations, calculated (isolated molecules, harmonic)**

**CN(/C=N/O)[C@]1(N)CC[C@@H](CN)C[C@H]([C@H](O)c2nccs2)S1, C13H23N5O2S2**

Harmonic vibrations (cm^-1): 25, 31, 36, 44, 62, 79, 98, 112, 132, 134, 152, 164, 171, 190, 207, 212, 232, 247, 253, 271, 294, 300, 305, 339, 355, 362, 381, 392, 418, 427, 440, 476, 484, 494, 498, 523, 536, 591, 603, 645, 656, 672, 713, 735, 767, 781, 793, 810, 821, 849, 893, 904, 916, 932, 934, 949, 962, 971, 982, 1030, 1047, 1066, 1077, 1083, 1096, 1115, 1127, 1150, 1152, 1154, 1165, 1199, 1204, 1220, 1233, 1236, 1253, 1269, 1275, 1302, 1306, 1312, 1323, 1336, 1343, 1352, 1356, 1375, 1392, 1399, 1411, 1419, 1430, 1447, 1465, 1474, 1481, 1488, 1498, 1499, 1511, 1515, 1540, 1645, 1664, 1685, 2962, 2999, 3024, 3026, 3040, 3045, 3050, 3065, 3073, 3079, 3104, 3116, 3128, 3169, 3193, 3226, 3263, 3500, 3511, 3593, 3607, 3773, 3860
Zero-point energy: 983 kJ/mol
Entropy at 298.15 K (vibrations below 60 cm^-1 counted as 60): 672.3 J/(mol K)
Rotational constants (GHz): 0.272, 0.186, 0.135

**CN(/C=N/O)[C@]1(N)CC[C@@H](CN)C[C@@H]([C@H](O)c2nccs2)S1, C13H23N5O2S2**

Harmonic vibrations (cm^-1): 23, 29, 39, 46, 64, 65, 105, 120, 137, 157, 168, 187, 195, 204, 212, 219, 230, 250, 266, 276, 276, 288, 296, 309, 317, 356, 372, 389, 401, 419, 424, 448, 454, 500, 510, 519, 541, 602, 611, 636, 673, 697, 715, 738, 778, 796, 821, 833, 854, 868, 877, 893, 905, 911, 938, 938, 972, 988, 1016, 1024, 1056, 1060, 1072, 1080, 1091, 1120, 1128, 1137, 1147, 1154, 1165, 1177, 1203, 1212, 1232, 1249, 1253, 1267, 1288, 1292, 1313, 1319, 1323, 1340, 1348, 1355, 1368, 1379, 1392, 1398, 1405, 1414, 1418, 1432, 1458, 1477, 1480, 1484, 1489, 1498, 1501, 1514, 1544, 1645, 1664, 1683, 2981, 3007, 3018, 3021, 3027, 3029, 3040, 3065, 3073, 3076, 3086, 3094, 3118, 3164, 3193, 3231, 3262, 3497, 3504, 3593, 3593, 3827, 3859
Zero-point energy: 983 kJ/mol
Entropy at 298.15 K (vibrations below 60 cm^-1 counted as 60): 670.1 J/(mol K)
Rotational constants (GHz): 0.356, 0.139, 0.122

**C#CC=C=CC1CCC1, C9H10**

Harmonic vibrations (cm^-1): 45, 58, 126, 147, 185, 312, 328, 364, 446, 554, 607, 614, 656, 669, 754, 763, 798, 884, 911, 932, 940, 960, 980, 1039, 1079, 1127, 1158, 1204, 1246, 1258, 1260, 1276, 1282, 1302, 1368, 1434, 1484, 1492, 1518, 2011, 2163, 3049, 3063, 3066, 3070, 3120, 3125, 3136, 3138, 3156, 3464
Zero-point energy: 413 kJ/mol
Entropy at 298.15 K (vibrations below 60 cm^-1 counted as 60): 398.5 J/(mol K)
Rotational constants (GHz): 3.287, 0.811, 0.743

**N#C/C=C(/O)Cc1ccc(Cl)cc1, C10H8ClNO**

Harmonic vibrations (cm^-1): 26, 34, 62, 122, 155, 166, 245, 322, 332, 372, 410, 414, 424, 453, 502, 518, 555, 594, 642, 692, 743, 816, 818, 847, 859, 879, 951, 968, 988, 1036, 1045, 1120, 1122, 1185, 1198, 1228, 1239, 1287, 1317, 1333, 1344, 1408, 1439, 1480, 1531, 1620, 1647, 1720, 2271, 3048, 3118, 3173, 3182, 3214, 3215, 3217, 3773
Zero-point energy: 409 kJ/mol
Entropy at 298.15 K (vibrations below 60 cm^-1 counted as 60): 456.5 J/(mol K)
Rotational constants (GHz): 1.855, 0.296, 0.278

**C1C[C@H]2NCO[C@H]2CCN1, C7H14N2O**

Harmonic vibrations (cm^-1): 42, 127, 185, 268, 302, 314, 361, 424, 443, 546, 591, 696, 741, 758, 844, 860, 870, 891, 900, 934, 961, 1004, 1018, 1050, 1072, 1081, 1111, 1129, 1144, 1173, 1202, 1235, 1242, 1244, 1268, 1300, 1326, 1329, 1335, 1357, 1361, 1390, 1401, 1412, 1427, 1476, 1489, 1498, 1510, 1513, 1531, 1537, 2954, 2956, 3019, 3053, 3062, 3066, 3068, 3072, 3096, 3103, 3113, 3132, 3518, 3548
Zero-point energy: 574 kJ/mol
Entropy at 298.15 K (vibrations below 60 cm^-1 counted as 60): 380.0 J/(mol K)
Rotational constants (GHz): 2.431, 1.170, 0.900

**CC(=O)C[C@@H]1C=C[C@@H](c2ccc(F)cc2)C=C1, C15H15FO**

Harmonic vibrations (cm^-1): 18, 24, 42, 71, 75, 112, 121, 150, 197, 225, 289, 321, 342, 396, 414, 423, 453, 471, 477, 526, 548, 580, 603, 634, 647, 713, 731, 760, 806, 825, 830, 841, 851, 877, 908, 927, 954, 959, 977, 983, 996, 1008, 1016, 1034, 1057, 1099, 1110, 1124, 1176, 1185, 1187, 1217, 1218, 1223, 1259, 1264, 1297, 1320, 1343, 1348, 1370, 1381, 1400, 1412, 1441, 1451, 1454, 1474, 1486, 1549, 1644, 1657, 1683, 1730, 1774, 3000, 3017, 3021, 3043, 3066, 3115, 3143, 3157, 3163, 3168, 3177, 3182, 3183, 3213, 3215
Zero-point energy: 684 kJ/mol
Entropy at 298.15 K (vibrations below 60 cm^-1 counted as 60): 525.6 J/(mol K)
Rotational constants (GHz): 1.639, 0.171, 0.167